Calculated conformers of OCCc1nccnc1Br (gas phase, atoms numbered as in the SMILES, hydrogens last, ±0.4 kJ/mol)

conformer	shape	ΔE (kJ/mol)
1	H11-O1-C2-C3 -67°; O1-C2-C3-C4 67°; C2-C3-C4-N5 -10°; hydrogen bond O1-H···N5 2.14 Å	0.0
2	H11-O1-C2-C3 56°; O1-C2-C3-C4 57°; C2-C3-C4-N5 80°	8.9
3	H11-O1-C2-C3 -179°; O1-C2-C3-C4 -180°; C2-C3-C4-N5 0°	11.0
4	H11-O1-C2-C3 -67°; O1-C2-C3-C4 180°; C2-C3-C4-N5 -91°	11.1